Electron affinities of radicals, calculated (gas phase, 298.15 K, from a machine-learned potential, ±0.6 kcal/mol)

radical	anion	electron affinity (kcal/mol)
[CH2]C(=O)Oc1cccc(C(=O)CC2CC2)c1	[CH2-]C(=O)Oc1cccc(C(=O)CC2CC2)c1	57.2
CC(=O)Oc1cccc(C(=O)[CH]C2CC2)c1	CC(=O)Oc1cccc(C(=O)[CH-]C2CC2)c1	46.3